Molecules heated until they break, 1.5 ps at each temperature, calculated

SMILES                                                                                                            first breaks at (K)  bonds broken                      pieces
O=C(NP)c1sc(C(=O)NP)c(C(=O)NP)c1C(=O)NP                                                                           4000                 2 C–C, C–N, N–P and 2 P–H         C6H6N2O2P2S, CHNO, PHN, H2P, CO (carbon monoxide) and H2 (hydrogen)
O=C(C12CC3CC(CC(C3)C1)C2)C12CC(C34CC5CC(CC(C5)C3)C4)(C1)C2                                                        3200                 3 C–C and C–H                     C25H36 and CO (carbon monoxide)
[N-]=[N+]=Nc1ccc2ccc3c(N=[N+]=[N-])ccc4ccc1c2c43                                                                  3200                 C~C and 2 N=N                     C16H8N2 and 2 N2 (nitrogen)
C=CC12CC3CC(C1)CC(C(F)(F)F)(C3)C2                                                                                 none up to 4000      none                              C13H17F3
[SiH3]C12CC([SiH2]C34CC5CC(C3)CC([SiH2]C36CC([SiH3])(C3)C6)(C5)C4)(C1)C2                                          4000                 10 C–C, 5 C–H, 4 C–Si and 2 Si–H  C5H10Si, C5H8Si2, C2H5Si, 2 C3H4, C2H2 and 3 H
CC#C[Si](C#CC)(C#CC)[Si](C#CC)(C#CC)C#CC                                                                          4000                 C–H, C–Si and Si–Si               C12H12Si and C6H6Si
CC(C)([SiH2]/N=N/P)C1COC(C(F)(F)F)COC([SiH2]C(=O)O)CO1                                                            1800                 N–P                               C11H20F3N2O5Si2 and H2P
O=[N+]([O-])C(F)(F)[SiH2]B1NBN([SiH2]C(F)(F)[N+](=O)[O-])B([SiH2]C(F)(F)[N+](=O)[O-])N1[SiH2]C(F)(F)[N+](=O)[O-]  2500                 2 C–N                             C4H10B3F8N5O4Si4 and 2 NO2